Computed electron affinities of radicals (gas phase, 298.15 K, ±1.9 kJ/mol)

radical,anion,electron affinity (kJ/mol)
[C]#CCCCC(C)=O,[C-]#CCCCC(C)=O,303.1
C#CCC[CH]C(C)=O,C#CCC[CH-]C(C)=O,179.8
C#CCCCC([CH2])=O,C#CCCCC([CH2-])=O,192.6
[O]CCCOC(F)(F)F,[O-]CCCOC(F)(F)F,219.4
N#CC=CC([O])=O,N#CC=CC(=O)[O-],402.7